Calculated proton affinities (isolated molecules, 298.15 K, ±0.5 kcal/mol)

CC(C)C(Br)CO

ion formed         atom  proton affinity (kcal/mol)
CC(C)C(Br)C[OH2+]  O     188.4

CC(=O)CC(=O)C(O)C=O

ion formed               atom  proton affinity (kcal/mol)
CC(=[OH+])CC(=O)C(O)C=O  O     201.0
CC(=O)CC(=O)C(O)C=[OH+]  O     192.2

CS(=O)(=O)c1cnc(C(N)=O)cn1

ion formed                      atom  proton affinity (kcal/mol)
CS(=O)(=O)c1cnc(C(N)=O)c[nH+]1  N     203.7
CS(=O)(=O)c1c[nH+]c(C(N)=O)cn1  N     203.1
CS(=O)(=O)c1cnc(C(N)=[OH+])cn1  O     201.9
CS(=O)(=[OH+])c1cnc(C(N)=O)cn1  O     192.4

ClC1CC(c2ccccc2)CO1

ion formed               atom  proton affinity (kcal/mol)
ClC1CC(c2ccccc2)C[OH+]1  O     190.1

Oc1cscc1S

ion formed      atom  proton affinity (kcal/mol)
Oc1cscc1[SH2+]  S     189.0
[OH2+]c1cscc1S  O     178.8